**Acidities of O=CC1CCCCC1S, calculated (gas phase, 298.15 K, machine-learned potential, ±2 kJ/mol)**

ion formed: atom, deprotonation enthalpy (kJ/mol)
O=CC1CCCCC1[S-]: S, 1438.9
O=C[C-]1CCCCC1S: C, 1483.3